Calculated conformers of FC(F)(F)/C=C/C=C/C=C/S (isolated molecules, atoms numbered as in the SMILES, hydrogens last, ±0.1 kcal/mol)

{"conformer": "1", "shape": "F1-C2-C5-C6 -120°; C5-C6-C7-C8 180°; C7-C8-C9-C10 180°; C9-C10-S11-H18 0°", "relative_energy_kcal_per_mol": 0.00}
{"conformer": "2", "shape": "F1-C2-C5-C6 -121°; C5-C6-C7-C8 180°; C7-C8-C9-C10 180°; C9-C10-S11-H18 179°", "relative_energy_kcal_per_mol": 0.27}
{"conformer": "3", "shape": "F1-C2-C5-C6 0°; C5-C6-C7-C8 28°; C7-C8-C9-C10 -179°; C9-C10-S11-H18 -1°", "relative_energy_kcal_per_mol": 3.10}
{"conformer": "4", "shape": "F1-C2-C5-C6 -121°; C5-C6-C7-C8 180°; C7-C8-C9-C10 -26°; C9-C10-S11-H18 -4°", "relative_energy_kcal_per_mol": 3.20}
{"conformer": "5", "shape": "F1-C2-C5-C6 0°; C5-C6-C7-C8 -30°; C7-C8-C9-C10 -30°; C9-C10-S11-H18 -4°", "relative_energy_kcal_per_mol": 6.15}